# Computed enthalpies of isomers (isolated molecules, 298.15 K)

## C8H14O2 (±0.8 kJ/mol)

isomer: relative enthalpy (kJ/mol)
CCCC(=O)/C=C/CCO: 0.4
CCCC(=O)/C=C\CCO: 0.0

## C10H14F3N6O3PS (±1.4 kJ/mol)

CS[C@@H](N(C)c1nnoc1OC(F)(F)F)[P@](C)CCc1nnon1: 1.5
CS[C@@H](N(C)c1nnoc1OC(F)(F)F)[P@@](C)CCc1nnon1: 0.0

## C6H6N2O3 (±0.9 kJ/mol)

N#C[C@@H]1C[C@H](C(N)=O)C(=O)O1: 3.6
N#C[C@@H]1C[C@@H](C(N)=O)C(=O)O1: 0.0

## C10H19FO (±0.9 kJ/mol)

CC(C)(CCO)[C@@H]1CCC[C@@H]1F: 5.4
CC(C)(CCO)[C@@H]1CCC[C@H]1F: 0.0

## C14H27NO5S (±1.3 kJ/mol)

CC(C)CS(=O)(=O)[C@@H]1COCO[C@@H]2NCCC[C@@]2(CO)C1: 15.4
CC(C)CS(=O)(=O)[C@@H]1COCO[C@H]2NCCC[C@]2(CO)C1: 1.4
CC(C)CS(=O)(=O)[C@@H]1COCO[C@H]2NCCC[C@@]2(CO)C1: 1.1
CC(C)CS(=O)(=O)[C@@H]1COCO[C@@H]2NCCC[C@]2(CO)C1: 0.0

## C8H9NO2S (±2 kJ/mol)

CSc1cccc(C[N+](=O)[O-])c1: 251.4
CSCc1ccc([N+](=O)[O-])cc1: 250.2
C#CCc1ccc(S(C)(=O)=O)[nH]1: 211.9
O/N=C(\CS)Oc1ccccc1: 182.5
C=Cc1cc(S(C)(=O)=O)ccn1: 93.9
CC(=O)OC(=N)Cc1cccs1: 0.0

## C15H11F3N4O2 (±4 kJ/mol)

C#C[C@@H]1c2ncnnc2CC[C@H]1Oc1ccc(OC(F)(F)F)cn1: 200.3
Cc1cnnc(/N=C(/C(N)=O)c2cc(C(F)(F)F)ccc2C=O)c1: 0.0

## C12H16N2O2 (±1.1 kJ/mol)

CC(=O)NCN(C)/C=C/Oc1ccccc1: 8.4
CC(=O)NCN(C)/C=C\Oc1ccccc1: 0.0